Conformers (calculated, isolated molecules, atoms numbered as in the SMILES, hydrogens last, ±0.004 eV)

COCC/N=C(/CCCl)OC:

| conformer | shape | relative energy (eV) |
| --- | --- | --- |
| 1 | C1-O2-C3-C4 -180°; O2-C3-C4-N5 -180°; C3-C4-N5-C6 -178°; N5-C6-C7-C8 -1°; C6-C7-C8-Cl9 -180° | 0.000 |
| 2 | C1-O2-C3-C4 -174°; O2-C3-C4-N5 71°; C3-C4-N5-C6 -168°; N5-C6-C7-C8 -2°; C6-C7-C8-Cl9 -178° | 0.020 |
| 3 | C1-O2-C3-C4 -180°; O2-C3-C4-N5 175°; C3-C4-N5-C6 89°; N5-C6-C7-C8 2°; C6-C7-C8-Cl9 -180° | 0.033 |
| 4 | C1-O2-C3-C4 79°; O2-C3-C4-N5 177°; C3-C4-N5-C6 -178°; N5-C6-C7-C8 0°; C6-C7-C8-Cl9 180° | 0.058 |
| 5 | C1-O2-C3-C4 -179°; O2-C3-C4-N5 65°; C3-C4-N5-C6 83°; N5-C6-C7-C8 1°; C6-C7-C8-Cl9 180° | 0.070 |

COCC/N=C(\CCCl)OC:

| conformer | shape | relative energy (eV) |
| --- | --- | --- |
| 1 | C1-O2-C3-C4 177°; O2-C3-C4-N5 -70°; C3-C4-N5-C6 116°; N5-C6-C7-C8 -89°; C6-C7-C8-Cl9 179° | 0.000 |
| 2 | C1-O2-C3-C4 175°; O2-C3-C4-N5 -71°; C3-C4-N5-C6 98°; N5-C6-C7-C8 91°; C6-C7-C8-Cl9 179° | 0.028 |
| 3 | C1-O2-C3-C4 167°; O2-C3-C4-N5 -75°; C3-C4-N5-C6 94°; N5-C6-C7-C8 -145°; C6-C7-C8-Cl9 63° | 0.047 |
| 4 | C1-O2-C3-C4 179°; O2-C3-C4-N5 -176°; C3-C4-N5-C6 -99°; N5-C6-C7-C8 -92°; C6-C7-C8-Cl9 -179° | 0.088 |
| 5 | C1-O2-C3-C4 -180°; O2-C3-C4-N5 -180°; C3-C4-N5-C6 -180°; N5-C6-C7-C8 -179°; C6-C7-C8-Cl9 180° | 0.088 |

NS(=O)(=O)/C(=N/O)[C@@]12CCC[C@@H]1C[C@@H](NC(=O)n1ccnn1)CN2:

| conformer | shape | relative energy (eV) |
| --- | --- | --- |
| 1 | H25-N1-S2-O3 50°; N1-S2-C5-N6 -6°; C5-N6-O7-H27 8°; S2-C5-C8-C9 -88°; C13-C14-N15-C16 -160°; C5 on C8 axial; C9 on C8 equatorial; C11 on C12 axial; N15 on C14 equatorial; hydrogen bond O7-H···N24 1.70 Å | 0.000 |
| 2 | H25-N1-S2-O3 148°; N1-S2-C5-N6 37°; C5-N6-O7-H27 179°; S2-C5-C8-C9 80°; C13-C14-N15-C16 -155°; C5 on C8 axial; C9 on C8 equatorial; C11 on C12 axial; N15 on C14 equatorial; hydrogen bond N24-H···O3 2.29 Å | 0.271 |
| 3 | H25-N1-S2-O3 150°; N1-S2-C5-N6 35°; C5-N6-O7-H27 180°; S2-C5-C8-C9 81°; C13-C14-N15-C16 -89°; C5 on C8 axial; C9 on C8 equatorial; C11 on C12 axial; N15 on C14 equatorial; hydrogen bond N24-H···O3 2.28 Å | 0.284 |
| 4 | H25-N1-S2-O3 -179°; N1-S2-C5-N6 -7°; C5-N6-O7-H27 16°; S2-C5-C8-C9 -100°; C13-C14-N15-C16 -168°; hydrogen bond O7-H···N24 1.74 Å | 0.312 |
| 5 | H25-N1-S2-O3 177°; N1-S2-C5-N6 1°; C5-N6-O7-H27 -180°; S2-C5-C8-C9 134°; C13-C14-N15-C16 -152° | 0.323 |